# Tautomeric equilibria, computed (isolated molecules, 298.15 K, machine-learned potential, ±1.5 kJ/mol)

tautomer A    tautomer B    ΔH (A to B) (kJ/mol)  ΔG (A to B) (kJ/mol)
OCOC(O)=NCCl  O=C(NCCl)OCO  -78                   -80